# Bond dissociation enthalpies (computed, isolated molecules, 298.15 K, machine-learned potential, ±0.02 eV)

## NNc1nnc2c(n1)NCC2S

bond: radicals formed | bond dissociation enthalpy (eV)
N-H: NNc1nnc2c(n1)[N]CC2S + [H] (hydrogen atom) | 4.105
C-N: [NH]N + SC1CNc2n[c]nnc21 | 3.965
C-H: NNc1nnc2c(n1)N[CH]C2S + [H] (hydrogen atom) | 3.950
S-H: NNc1nnc2c(n1)NCC2[S] + [H] (hydrogen atom) | 3.826
N-H: [NH]Nc1nnc2c(n1)NCC2S + [H] (hydrogen atom) | 3.543
N-H: N[N]c1nnc2c(n1)NCC2S + [H] (hydrogen atom) | 3.442
C-H: NNc1nnc2c(n1)NC[C]2S + [H] (hydrogen atom) | 3.376
N-N: [NH2] (amino radical) + [NH]c1nnc2c(n1)NCC2S | 2.854
C-S: NNc1nnc2c(n1)NC[CH]2 + [SH] (sulfanyl radical) | 2.515

## C=C(C)c1cccc(C=Cc2ccc(C)cc2)c1

C-C: [CH]=Cc1cccc(C(=C)C)c1 + Cc1cc[c]cc1 | 5.138
C-C: C=C(C)c1c[c]ccc1 + [CH]=Cc1ccc(C)cc1 | 5.076
C-H: C=C(C)c1cccc(C=Cc2[c]cc(C)cc2)c1 + [H] (hydrogen atom) | 4.886
C-C: C=[C]C + Cc1ccc(C=Cc2c[c]ccc2)cc1 | 4.880
C-H: C=C(C)c1cccc(C=Cc2c[c]c(C)cc2)c1 + [H] (hydrogen atom) | 4.878
C-H: C=C(C)c1c[c]cc(C=Cc2ccc(C)cc2)c1 + [H] (hydrogen atom) | 4.874
C-H: C=C(C)c1cc[c]c(C=Cc2ccc(C)cc2)c1 + [H] (hydrogen atom) | 4.865
C-H: C=C(C)c1[c]ccc(C=Cc2ccc(C)cc2)c1 + [H] (hydrogen atom) | 4.855
C-H: [CH]=C(C)c1cccc(C=Cc2ccc(C)cc2)c1 + [H] (hydrogen atom) | 4.836
C-H: C=C(C)c1[c]c(C=Cc2ccc(C)cc2)ccc1 + [H] (hydrogen atom) | 4.813
C-H: C=C(C)c1cccc([C]=Cc2ccc(C)cc2)c1 + [H] (hydrogen atom) | 4.497
C-C: C=C(C)c1cccc(C=Cc2cc[c]cc2)c1 + [CH3] (methyl radical) | 4.491
C-H: C=C(C)c1cccc(C=[C]c2ccc(C)cc2)c1 + [H] (hydrogen atom) | 4.483
C-C: C=[C]c1cccc(C=Cc2ccc(C)cc2)c1 + [CH3] (methyl radical) | 4.052
C-H: [CH2]C(=C)c1cccc(C=Cc2ccc(C)cc2)c1 + [H] (hydrogen atom) | 3.821
C-H: [CH2]c1ccc(C=Cc2cccc(C(=C)C)c2)cc1 + [H] (hydrogen atom) | 3.789

## CCC1CCCC1 (ethylcyclopentane)

C-H: [CH2]CC1CCCC1 + [H] (hydrogen atom) | 4.389
C-H: C[CH]C1CCCC1 + [H] (hydrogen atom) | 4.278
C-H: CCC1[CH]CCC1 + [H] (hydrogen atom) | 4.178
C-H: CCC1C[CH]CC1 + [H] (hydrogen atom) | 4.163
C-H: CC[C]1CCCC1 + [H] (hydrogen atom) | 4.120
C-C: [CH3] (methyl radical) + [CH2]C1CCCC1 | 3.865
C-C: [CH2]C (ethyl radical) + [CH]1CCCC1 | 3.687

## CSSCC1CO1

C-H: CSSCC1[CH]O1 + [H] (hydrogen atom) | 4.502
C-H: CSSC[C]1CO1 + [H] (hydrogen atom) | 4.492
C-H: [CH2]SSCC1CO1 + [H] (hydrogen atom) | 4.135
C-H: CSS[CH]C1CO1 + [H] (hydrogen atom) | 4.066
C-C: [CH2]SSC + [CH]1CO1 | 3.931
S-S: C[S] + [S]CC1CO1 | 2.827
C-S: [CH3] (methyl radical) + [S]SCC1CO1 | 2.582
C-S: CS[S] + [CH2]C1CO1 | 2.463

## CS(=O)(=O)c1ccc(OO)cc1

C-H: CS(=O)(=O)c1c[c]c(OO)cc1 + [H] (hydrogen atom) | 4.989
C-H: CS(=O)(=O)c1[c]cc(OO)cc1 + [H] (hydrogen atom) | 4.972
C-H: [CH2]S(=O)(=O)c1ccc(OO)cc1 + [H] (hydrogen atom) | 4.518
O-H: CS(=O)(=O)c1ccc(O[O])cc1 + [H] (hydrogen atom) | 3.805
C-S: C[S](=O)=O + OOc1cc[c]cc1 | 3.674
C-O: CS(=O)(=O)c1cc[c]cc1 + [O]O | 3.660
C-S: [CH3] (methyl radical) + O=[S](=O)c1ccc(OO)cc1 | 3.114
O-O: CS(=O)(=O)c1ccc([O])cc1 + [OH] (hydroxyl radical) | 1.119

## Cc1nccnn1

C-H: Cc1nc[c]nn1 + [H] (hydrogen atom) | 4.735
C-H: Cc1n[c]cnn1 + [H] (hydrogen atom) | 4.535
C-C: [CH3] (methyl radical) + [c]1nccnn1 | 4.535
C-H: [CH2]c1nccnn1 + [H] (hydrogen atom) | 4.026